Deprotonation enthalpies, computed (gas phase, 298.15 K, from a machine-learned potential, ±1.9 kJ/mol)

C#CC1CC1OCC

ion formed	atom	deprotonation enthalpy (kJ/mol)
[C-]#CC1CC1OCC	C	1580

ON=Cc1cnsc1

ion formed	atom	deprotonation enthalpy (kJ/mol)
[O-]N=Cc1cnsc1	O	1455

CC(=O)C1CC1=O

ion formed	atom	deprotonation enthalpy (kJ/mol)
CC(=O)[C-]1CC1=O	C	1444
[CH2-]C(=O)C1CC1=O	C	1500